Geometry and vibrations of C=C(CO/C=C/C1CC1)CC(=O)O, C10H14O3, calculated (gas phase, Å, at the energy minimum)

Frequencies (harmonic, cm-1): 24, 26, 42, 69, 88, 113, 128, 184, 203, 260, 285, 352, 388, 416, 443, 489, 506, 543, 621, 653, 674, 724, 782, 809, 828, 880, 894, 918, 923, 934, 949, 956, 978, 1011, 1019, 1051, 1061, 1073, 1130, 1160, 1181, 1203, 1224, 1224, 1233, 1262, 1294, 1299, 1344, 1354, 1398, 1417, 1423, 1451, 1473, 1473, 1514, 1515, 1711, 1716, 1816, 3021, 3063, 3071, 3109, 3142, 3147, 3147, 3162, 3178, 3194, 3228, 3237, 3242, 3772
Zero-point energy: 141.3 kcal/mol
Entropy at 298.15 K (vibrations below 60 cm^-1 counted as 60): 495.5 J/(mol K)
Rotational constants (GHz): 1.432, 0.316, 0.288

27
C=C(CO/C=C/C1CC1)CC(=O)O
C 0.0169 -1.2074 -0.8722
H 3.4588 -2.4159 0.6655
C 2.7994 -3.2624 0.5433
O -0.4538 0.0403 -1.1347
H -2.3979 3.3385 -1.2131
O -2.0859 2.0997 1.6022
H 0.8729 -3.6750 -0.4528
C 1.3630 -2.9638 0.1984
H -2.4165 1.6018 -1.4432
H -0.4612 -1.9361 -1.5125
C 0.1950 3.4372 -1.1027
C -0.5340 2.3713 -0.7748
C -2.0326 2.3972 -0.8026
H 1.4118 -0.8250 0.6645
H -0.2703 4.3766 -1.3674
H 3.2560 -4.1356 0.1035
C 1.7251 -3.4652 1.5725
C 0.9394 -1.5612 0.0265
H 1.1930 1.1336 -0.5261
C 0.1141 1.0877 -0.3587
H -0.0740 0.8953 0.7011
H 1.6655 -2.7561 2.3846
O -4.0091 2.2032 0.4614
H 1.2752 3.3963 -1.1072
C -2.6631 2.2159 0.5537
H -4.3394 2.0859 1.3608
H 1.4519 -4.4770 1.8299